## Proton affinities of OCSc1ncco1, calculated (gas phase, 298.15 K, from a machine-learned potential, ±1.9 kJ/mol)

ion formed: atom | proton affinity (kJ/mol)
OCSc1[nH+]cco1: N | 907.0
OC[SH+]c1ncco1: S | 773.9